## Proton affinities of NC=CC=Cc1ccccc1 (computed, isolated molecules, 298.15 K, ±0.02 eV)

ion formed,atom,proton affinity (eV)
[NH3+]C=CC=Cc1ccccc1,N,9.164